Acidities, computed (gas phase, 298.15 K, from a machine-learned potential, ±0.02 eV)

**COCC(=O)OP(=O)(O)O**

ion formed: atom | deprotonation enthalpy (eV)
COCC(=O)OP(=O)([O-])O: O | 13.818

**O=C(CCC(=O)C(F)F)B(O)O**

O=C(C[CH-]C(=O)C(F)F)B(O)O: C | 14.112
O=C([CH-]CC(=O)C(F)F)B(O)O: C | 14.553
O=C(CCC(=O)C(F)F)B([O-])O: O | 14.763
O=C(CCC(=O)[C-](F)F)B(O)O: C | 14.773